Acidities (calculated, isolated molecules, 298.15 K, from a machine-learned potential, ±0.5 kcal/mol)

O=CCOC(=O)C(O)Cc1ccccc1:

ion formed,atom,deprotonation enthalpy (kcal/mol)
O=C[CH-]OC(=O)C(O)Cc1ccccc1,C,346.9
O=CCOC(=O)[C-](O)Cc1ccccc1,C,357.2
O=CCOC(=O)C([O-])Cc1ccccc1,O,358.1

N#CCC=CC(=O)C[SiH3]:

ion formed,atom,deprotonation enthalpy (kcal/mol)
N#C[CH-]C=CC(=O)C[SiH3],C,329.8
N#CCC=CC(=O)[CH-][SiH3],C,341.5

CC(=O)c1ncccc1CO:

ion formed,atom,deprotonation enthalpy (kcal/mol)
[CH2-]C(=O)c1ncccc1CO,C,352.2
CC(=O)c1ncccc1C[O-],O,366.9

C=Cc1cc(SC)[nH]n1:

ion formed,atom,deprotonation enthalpy (kcal/mol)
C=Cc1cc(SC)[n-]n1,N,343.7

CC(=O)Nc1cccc(NC[N+](=O)[O-])c1:

ion formed,atom,deprotonation enthalpy (kcal/mol)
CC(=O)[N-]c1cccc(NC[N+](=O)[O-])c1,N,344.0
CC(=O)Nc1cccc([N-]C[N+](=O)[O-])c1,N,344.2
CC(=O)Nc1cccc(N[CH-][N+](=O)[O-])c1,C,346.0
[CH2-]C(=O)Nc1cccc(NC[N+](=O)[O-])c1,C,363.4